Proton affinities, computed (isolated molecules, 298.15 K, from a machine-learned potential, ±0.019 eV)

[SiH3]OCC1CC1:

ion formed: atom | proton affinity (eV)
- [SiH3][OH+]CC1CC1: O | 8.468

[SiH3]OCC1CCC1:

- [SiH3][OH+]CC1CCC1: O | 8.404